Bonds broken and formed (computed, isolated molecules, 298.15 K, bond dissociation enthalpies in kJ/mol, ±3 kJ/mol):

CC(=O)Nc1ccc2cccc(C=O)c2c1 + ClCl (chlorine) -> Cl (hydrogen chloride) + CC(=O)Nc1ccc2ccc(Cl)c(C=O)c2c1
Broken: H-C in CC(=O)Nc1ccc2cccc(C=O)c2c1 473.6, Cl-Cl in ClCl (chlorine) 242.0
Formed: H-Cl in Cl (hydrogen chloride) 431.1, C-Cl in CC(=O)Nc1ccc2ccc(Cl)c(C=O)c2c1 393.7
ΔH = 715.6 - 824.8 = -109.2 kJ/mol